**Computed torsional energies (isolated molecules, the rest relaxed at each angle, atoms numbered as in the SMILES, hydrogens last, machine-learned potential, ±0.4 kJ/mol)**

COc1ccc([C@@H]2CS2)cc1:

C1-O2-C3-C4 angle (degrees)	torsional energy (kJ/mol)
-150	5.1
-120	12.0
-90	13.4
-60	12.0
-30	4.6
0	0.0
30	4.5
60	11.7
90	13.1
120	11.8
150	4.9
180	0.2

C[C@@H](O)c1ccccc1:

C1-C2-C4-C5 angle (degrees)	torsional energy (kJ/mol)
-150	13.2
-120	4.9
-90	0.4
-60	1.2
-30	5.9
0	9.8
30	13.6
60	5.0
90	0.3
120	1.1
150	5.5
180	9.8